Conformers, calculated (gas phase, atoms numbered as in the SMILES, hydrogens last, ±0.004 eV):

CC(C)(C)CC(=O)c1ccc(C#N)cc1:

| conformer | shape | energy above the lowest (eV) |
| --- | --- | --- |
| 1 | C1-C2-C5-C6 180°; C2-C5-C6-O7 0°; C5-C6-C8-C9 0° | 0.000 |
| 2 | C1-C2-C5-C6 -63°; C2-C5-C6-O7 82°; C5-C6-C8-C9 174° | 0.009 |

CC(C)(C)CC(=O)c1ccncc1:

| conformer | shape | energy above the lowest (eV) |
| --- | --- | --- |
| 1 | C1-C2-C5-C6 61°; C2-C5-C6-O7 0°; C5-C6-C8-C9 179° | 0.000 |
| 2 | C1-C2-C5-C6 178°; C2-C5-C6-O7 84°; C5-C6-C8-C9 170° | 0.009 |

CC(C)C(=O)CC(N)=O:

| conformer | shape | energy above the lowest (eV) |
| --- | --- | --- |
| 1 | C1-C2-C4-O5 13°; C2-C4-C6-C7 -112°; C4-C6-C7-N8 -57°; C6-C7-N8-H19 16°; hydrogen bond N8-H···O5 2.17 Å | 0.000 |
| 2 | C1-C2-C4-O5 114°; C2-C4-C6-C7 -136°; C4-C6-C7-N8 -45°; C6-C7-N8-H19 174°; hydrogen bond N8-H···O5 2.02 Å | 0.017 |
| 3 | C1-C2-C4-O5 -120°; C2-C4-C6-C7 113°; C4-C6-C7-N8 57°; C6-C7-N8-H19 -17°; hydrogen bond N8-H···O5 2.16 Å | 0.042 |
| 4 | C1-C2-C4-O5 -119°; C2-C4-C6-C7 119°; C4-C6-C7-N8 55°; C6-C7-N8-H19 -17°; hydrogen bond N8-H···O5 2.12 Å | 0.042 |

CC(C)C(=O)CN:

| conformer | shape | energy above the lowest (eV) |
| --- | --- | --- |
| 1 | C1-C2-C4-O5 -86°; C2-C4-C6-N7 -171°; C4-C6-N7-H17 -51° | 0.000 |
| 2 | C1-C2-C4-O5 33°; C2-C4-C6-N7 -163°; C4-C6-N7-H17 -27° | 0.018 |
| 3 | C1-C2-C4-O5 -125°; C2-C4-C6-N7 160°; C4-C6-N7-H17 149° | 0.039 |
| 4 | C1-C2-C4-O5 144°; C2-C4-C6-N7 -172°; C4-C6-N7-H17 -56° | 0.050 |
| 5 | C1-C2-C4-O5 -31°; C2-C4-C6-N7 -73°; C4-C6-N7-H17 169° | 0.103 |

CC(C)CC(=O)B(O)O:

| conformer | shape | energy above the lowest (eV) |
| --- | --- | --- |
| 1 | C1-C2-C4-C5 -71°; C2-C4-C5-O6 -7°; C4-C5-B7-O8 178°; C5-B7-O8-H19 0°; C5-B7-O9-H20 -180°; hydrogen bond O8-H···O6 2.25 Å | 0.000 |
| 2 | C1-C2-C4-C5 -171°; C2-C4-C5-O6 -108°; C4-C5-B7-O8 -178°; C5-B7-O8-H19 0°; C5-B7-O9-H20 179°; hydrogen bond O8-H···O6 2.24 Å | 0.011 |
| 3 | C1-C2-C4-C5 175°; C2-C4-C5-O6 -79°; C4-C5-B7-O8 -166°; C5-B7-O8-H19 -179°; C5-B7-O9-H20 179° | 0.378 |
| 4 | C1-C2-C4-C5 -58°; C2-C4-C5-O6 -96°; C4-C5-B7-O8 36°; C5-B7-O8-H19 177°; C5-B7-O9-H20 -178° | 0.395 |

CC(C)CC(=O)CC(=O)O:

| conformer | shape | energy above the lowest (eV) |
| --- | --- | --- |
| 1 | C1-C2-C4-C5 -68°; C2-C4-C5-O6 -18°; C4-C5-C7-C8 157°; C5-C7-C8-O9 -160°; C7-C8-O10-H22 -7°; hydrogen bond O10-H···O6 1.74 Å | 0.000 |
| 2 | C1-C2-C4-C5 179°; C2-C4-C5-O6 117°; C4-C5-C7-C8 -160°; C5-C7-C8-O9 160°; C7-C8-O10-H22 8°; hydrogen bond O10-H···O6 1.73 Å | 0.018 |
| 3 | C1-C2-C4-C5 68°; C2-C4-C5-O6 18°; C4-C5-C7-C8 76°; C5-C7-C8-O9 -1°; C7-C8-O10-H22 -179° | 0.025 |
| 4 | C1-C2-C4-C5 68°; C2-C4-C5-O6 18°; C4-C5-C7-C8 -57°; C5-C7-C8-O9 -11°; C7-C8-O10-H22 178° | 0.041 |
| 5 | C1-C2-C4-C5 -59°; C2-C4-C5-O6 -81°; C4-C5-C7-C8 -162°; C5-C7-C8-O9 162°; C7-C8-O10-H22 6°; hydrogen bond O10-H···O6 1.73 Å | 0.062 |